Enthalpies of isomers, computed (gas phase, 298.15 K):

C9H14F2 (±0.009 eV)

isomer	ΔH relative to the lowest isomer listed (eV)
FC(F)[C@H]1CCC[C@H]2CC[C@@H]21	0.213
FC(F)[C@H]1CCC[C@@H]2CC[C@H]21	0.287
FC(F)[C@H]1CCC[C@@H]2CC[C@@H]21	0.000
FC(F)[C@H]1CCC[C@H]2CC[C@H]21	0.001

C12H16N2 (±0.03 eV)

isomer	ΔH relative to the lowest isomer listed (eV)
Cc1nc2ccc(C(C)(C)C)cc2[nH]1	0.000
C#Cc1cccc(N(C)C)c1N(C)C	3.559
C#Cc1cc(N(C)C)cc(N(C)C)c1	3.302
CCc1ccc2nc(C(C)C)[nH]c2c1	0.050
CC(C)(C)c1ccc(C#N)cc1CN	1.071

C11H17F3O2S (±0.012 eV)

isomer	ΔH relative to the lowest isomer listed (eV)
C[C@H]1C[C@H]2CC[C@]2(OC(F)(F)F)SC[C@H]1CO	0.168
C[C@H]1C[C@H]2CC[C@@]2(OC(F)(F)F)SC[C@H]1CO	0.062
C[C@H]1C[C@@H]2CC[C@]2(OC(F)(F)F)SC[C@H]1CO	0.000
C[C@H]1C[C@@H]2CC[C@@]2(OC(F)(F)F)SC[C@H]1CO	0.206